Distorted molecules, calculated positions (Å) and forces (eV/Å, ±0.009). Atoms in the order of the SMILES, hydrogens last

## C=C/C=C(\N)C(=O)CC=C

Energy above the relaxed shape: 0.534 eV

atom x y z Fx Fy Fz
C1 2.356 -0.357 2.992 1.492 -0.195 0.816
C2 1.250 0.251 2.620 -1.828 0.752 -0.640
C3 0.652 0.066 1.297 1.581 -1.480 0.219
C4 -0.455 0.651 0.846 -1.585 1.939 0.883
N5 -1.230 1.603 1.567 4.102 -2.684 2.602
C6 -1.015 0.397 -0.468 -2.228 0.476 -2.353
O7 -2.015 1.050 -0.878 2.185 -1.311 1.147
C8 -0.404 -0.673 -1.385 -1.259 -0.918 1.855
C9 -1.145 -0.810 -2.671 2.217 0.296 -0.262
C10 -0.475 -0.793 -3.826 -1.791 -0.115 -1.563
H11 2.955 -0.976 2.351 -0.122 -0.228 -0.460
H12 2.810 -0.195 3.958 -0.243 0.041 0.173
H13 0.689 0.882 3.324 0.434 -0.289 -0.246
H14 1.155 -0.697 0.662 -0.485 0.778 0.462
H15 -1.848 2.050 1.024 -2.586 2.126 -2.278
H16 -0.690 2.154 2.241 -0.678 -0.269 -0.665
H17 -0.435 -1.654 -0.799 -0.047 1.093 -0.672
H18 0.631 -0.450 -1.480 0.882 0.148 -0.504
H19 -2.189 -0.897 -2.626 -1.149 -0.226 -0.013
H20 0.562 -0.604 -3.961 0.734 -0.019 0.442
H21 -1.014 -0.908 -4.800 0.374 0.083 1.056

## N=C(C[SiH3])OCCl

Energy above the relaxed shape: 5.279 eV

atom x y z Fx Fy Fz
N1 -1.773 0.104 0.209 -14.374 -1.347 -1.302
C2 -0.657 0.199 0.141 16.233 2.414 1.877
C3 0.270 0.712 -0.905 -2.798 8.849 -0.574
Si4 1.325 -0.314 -1.807 3.917 -2.258 -1.304
O5 0.202 0.012 1.367 -2.363 0.171 -4.365
C6 -0.644 -0.575 2.347 0.734 8.804 0.071
Cl7 0.553 -0.909 3.407 1.983 -1.072 4.440
H8 -2.179 0.318 -0.731 -0.129 -0.305 1.253
H9 0.832 2.002 -0.467 -1.183 -4.211 -0.833
H10 -0.453 1.504 -1.782 1.695 -2.798 2.267
H11 2.263 -1.004 -0.842 -0.162 0.458 -0.334
H12 2.180 0.283 -2.937 -0.789 -0.045 0.809
H13 0.630 -1.462 -2.334 -0.694 -0.321 -0.462
H14 -0.996 -1.387 2.017 -3.389 -6.049 -2.427
H15 -1.436 0.292 2.501 1.314 -2.290 0.883

## CC=C=Cc1ccc(C(F)(F)F)cc1

Energy above the relaxed shape: 3.155 eV

atom x y z Fx Fy Fz
C1 3.463 -1.180 2.516 0.475 -0.579 -1.142
C2 3.093 -1.420 1.078 1.292 -3.746 1.473
C3 2.416 -0.605 0.394 -2.934 3.907 -4.807
C4 1.777 0.228 -0.567 3.181 -4.967 5.495
C5 0.410 0.238 -0.661 -3.516 3.423 -2.092
C6 -0.459 -0.478 0.127 0.389 -1.643 1.533
C7 -1.785 -0.461 0.068 -4.540 4.713 -3.487
C8 -2.422 0.689 -0.898 3.895 -4.782 1.540
C9 -3.885 0.625 -0.989 0.972 6.379 2.200
F10 -4.119 1.862 -1.598 -1.246 -0.149 0.360
F11 -4.425 -0.208 -1.725 -1.818 -3.516 -1.571
F12 -4.530 0.714 0.268 0.983 -0.772 -2.085
C13 -1.546 1.393 -1.793 -0.456 -2.664 4.874
C14 -0.169 1.247 -1.499 -1.187 -2.112 -0.038
H15 3.044 -1.769 3.281 -1.089 -1.193 0.404
H16 4.504 -1.347 2.630 1.144 0.275 0.064
H17 3.192 -0.201 2.724 -0.100 1.978 0.617
H18 3.367 -2.429 0.618 -0.269 1.410 0.555
H19 2.420 0.882 -0.986 1.542 2.152 -1.807
H20 -0.078 -1.063 0.918 0.882 -0.935 0.558
H21 -2.604 -0.946 0.620 1.232 -0.126 0.174
H22 -2.004 2.148 -2.314 -0.361 1.624 -1.704
H23 0.479 1.776 -2.096 1.529 1.323 -1.112

## COC[C@@H]1C=C(CCO)C1

Energy above the relaxed shape: 0.324 eV

atom x y z Fx Fy Fz
C1 -1.469 2.160 -1.381 0.932 -0.915 -0.451
O2 -0.806 1.221 -0.490 -0.399 1.126 -1.775
C3 -1.146 1.499 0.830 0.098 -0.983 0.624
C4 -0.491 0.438 1.688 0.062 -1.311 0.305
C5 0.964 0.133 1.372 -0.283 0.121 0.277
C6 0.734 -1.088 0.876 1.338 0.302 -0.904
C7 1.545 -2.005 0.003 -0.626 -1.668 1.648
C8 1.728 -1.455 -1.374 1.983 1.127 -0.066
O9 0.563 -1.046 -1.985 -1.353 0.784 0.011
C10 -0.701 -1.059 1.157 -2.192 0.702 -0.123
H11 -1.178 3.191 -1.155 0.096 -0.166 -0.041
H12 -2.542 2.069 -1.286 -0.393 -0.060 0.140
H13 -1.193 1.886 -2.428 -0.071 0.278 0.973
H14 -2.235 1.413 0.931 0.036 0.379 0.215
H15 -0.766 2.472 1.133 -0.223 0.402 0.000
H16 -0.765 0.566 2.747 0.157 0.105 -0.324
H17 1.842 0.722 1.466 0.665 0.476 0.014
H18 0.995 -2.976 -0.022 0.353 0.524 -0.208
H19 2.509 -2.239 0.491 -0.217 0.263 -0.387
H20 2.253 -2.148 -2.032 -0.269 -0.204 0.054
H21 2.420 -0.580 -1.279 -0.270 -0.421 -0.041
H22 0.207 -0.300 -1.452 0.147 -0.614 -0.478
H23 -1.071 -1.745 1.905 0.025 -0.248 0.362
H24 -1.394 -1.121 0.299 0.406 -0.001 0.176

## OCC[C@@H](O)CF

Energy above the relaxed shape: 0.209 eV

atom x y z Fx Fy Fz
O1 0.123 2.458 -0.618 -0.022 -0.059 -0.006
C2 0.349 1.796 0.609 0.007 0.022 0.015
C3 0.750 0.339 0.432 -0.091 0.120 -0.296
C4 -0.410 -0.551 0.035 -0.640 -0.283 -0.543
O5 -1.024 -0.095 -1.197 4.359 3.546 1.953
C6 0.031 -1.977 -0.168 0.022 -0.033 0.018
F7 -1.074 -2.732 -0.552 0.031 0.005 0.032
H8 -0.470 1.899 -1.129 -0.024 -0.012 -0.028
H9 -0.536 1.856 1.254 0.011 -0.004 -0.004
H10 1.152 2.340 1.102 0.002 0.006 0.009
H11 1.160 -0.036 1.374 -0.058 -0.034 -0.024
H12 1.537 0.280 -0.324 0.003 0.011 0.019
H13 -1.172 -0.530 0.821 0.030 0.013 0.016
H14 -1.670 -0.645 -1.446 -3.623 -3.300 -1.179
H15 0.768 -2.043 -0.968 -0.013 0.008 0.016
H16 0.428 -2.407 0.751 0.005 -0.007 0.001

## CC(=O)Cc1cccc(/C=C/OC(F)(F)F)c1

Energy above the relaxed shape: 6.575 eV

atom x y z Fx Fy Fz
C1 2.241 -0.265 -3.022 0.958 4.204 2.528
C2 1.918 0.978 -2.027 -6.031 -1.436 -3.875
O3 2.534 1.657 -1.308 2.830 0.531 1.637
C4 0.388 1.442 -2.284 -0.801 0.506 -0.468
C5 -0.714 0.556 -1.695 3.918 -0.685 5.116
C6 -1.459 -0.515 -2.288 3.370 7.185 -2.816
C7 -2.278 -1.161 -1.498 -1.682 -3.019 -2.440
C8 -2.201 -1.192 -0.163 -2.138 -1.801 0.941
C9 -1.324 -0.452 0.531 2.442 3.904 -4.365
C10 -1.335 -0.455 1.872 2.047 -1.305 9.822
C11 -0.221 -0.042 2.694 -3.142 -0.544 -0.123
O12 -0.402 -0.214 4.256 -0.843 0.862 -6.716
C13 0.788 -0.034 4.723 -2.243 4.089 5.389
F14 1.374 1.228 4.513 -1.288 -1.253 0.310
F15 0.522 -0.216 6.056 0.739 1.216 0.610
F16 1.658 -0.840 4.482 4.674 -4.409 -2.615
C17 -0.467 0.548 -0.245 -11.644 -11.079 -7.378
H18 1.525 -1.005 -2.981 -1.302 -1.481 0.201
H19 3.162 -0.399 -2.578 2.296 -1.904 0.194
H20 2.374 0.205 -3.960 -0.072 0.223 -1.074
H21 0.310 2.493 -1.826 -0.005 -1.444 -1.047
H22 0.129 1.377 -3.355 0.804 0.847 -0.065
H23 -1.473 -0.149 -3.365 -0.764 -2.132 0.745
H24 -2.855 -1.840 -2.087 -1.138 -0.608 0.506
H25 -2.938 -1.867 0.278 0.480 0.330 0.576
H26 -2.154 -1.109 2.570 2.136 1.993 -2.307
H27 0.710 0.537 2.397 -1.429 -0.938 0.526
H28 0.067 1.087 0.202 7.831 8.151 6.190

## COC[C@@H]1C=CCC[C@H]1CO

Energy above the relaxed shape: 1.238 eV

atom x y z Fx Fy Fz
C1 3.634 -0.030 0.159 -0.206 3.569 -1.022
O2 2.270 0.156 0.616 1.277 -1.458 -0.791
C3 1.404 -0.719 -0.172 1.078 2.823 -1.093
C4 0.045 -0.572 0.377 -2.152 -0.973 -0.504
C5 -0.752 -1.787 -0.089 -1.521 -0.302 -1.162
C6 -2.027 -1.800 -0.612 2.722 -0.081 1.478
C7 -2.818 -0.535 -0.615 -2.159 -2.973 -4.241
C8 -2.221 0.483 0.143 1.161 3.791 4.253
C9 -0.692 0.667 -0.065 -1.396 1.827 0.676
C10 -0.246 2.023 0.644 -1.424 -1.749 -2.753
O11 0.955 2.460 0.179 1.213 1.389 -0.616
H12 4.305 0.682 0.700 -0.773 -0.656 0.031
H13 3.701 0.372 -0.911 -0.110 -0.990 1.092
H14 4.041 -1.002 0.247 -0.072 -1.232 0.101
H15 1.738 -1.711 -0.077 0.663 -1.358 0.058
H16 1.471 -0.380 -1.291 -0.211 -0.702 1.852
H17 0.031 -0.704 1.457 0.466 0.485 0.335
H18 -0.203 -2.716 -0.053 -0.012 -0.252 0.010
H19 -2.416 -2.767 -0.926 -0.189 0.401 -0.042
H20 -3.857 -0.824 -0.339 0.494 0.626 -0.086
H21 -2.850 -0.216 -1.727 -0.308 -0.330 1.427
H22 -2.343 0.299 1.259 0.052 -0.152 -0.995
H23 -2.765 1.472 0.052 0.700 -0.909 -0.338
H24 -0.568 0.825 -1.116 0.429 -0.035 -0.861
H25 -0.224 1.753 1.631 -0.002 -0.092 2.940
H26 -0.978 2.807 0.439 -0.045 -0.214 0.150
H27 1.628 1.834 0.433 0.325 -0.451 0.100

## C=C(/C=C\C(F)F)C1CCC1

Energy above the relaxed shape: 2.086 eV

atom x y z Fx Fy Fz
C1 0.059 -1.728 -0.671 1.737 4.952 1.604
C2 0.634 -0.308 -0.183 -5.365 -11.529 -4.282
C3 1.202 0.393 -1.184 2.411 3.373 -1.046
C4 0.801 0.729 -2.415 -0.237 -0.199 -0.436
C5 -0.445 0.235 -3.058 0.005 0.116 0.071
F6 -0.977 1.226 -3.827 0.001 0.011 -0.029
F7 -0.178 -0.804 -3.906 0.001 0.020 0.029
C8 0.488 -0.094 1.162 0.701 2.418 3.572
C9 -0.357 -0.848 2.208 -0.148 -0.203 -0.314
C10 -0.669 0.515 2.861 -0.031 0.029 0.030
C11 -0.309 1.188 1.520 0.030 0.254 0.594
H12 0.165 -2.058 -1.694 0.192 0.192 -0.026
H13 -0.413 -2.404 0.028 0.097 0.142 0.145
H14 2.093 0.877 -0.798 0.391 0.522 -0.462
H15 1.377 1.427 -3.010 0.108 -0.185 -0.012
H16 -1.201 -0.097 -2.353 -0.027 -0.040 0.047
H17 1.511 0.019 1.534 0.070 0.221 0.632
H18 -1.253 -1.268 1.751 0.001 -0.004 0.003
H19 0.133 -1.613 2.807 0.039 0.017 -0.050
H20 0.060 0.760 3.632 -0.002 -0.001 -0.014
H21 -1.671 0.671 3.255 0.024 -0.037 -0.018
H22 0.227 2.135 1.541 -0.020 0.003 0.006
H23 -1.184 1.283 0.877 0.024 -0.074 -0.041